Computed bond strengths (gas phase, 298.15 K, machine-learned potential, ±2 kJ/mol)

CC(=O)NN1CCC(S)CC1=O

| bond | radicals formed | bond dissociation enthalpy (kJ/mol) |
| --- | --- | --- |
| C-C | [CH3] + O=[C]NN1CCC(S)CC1=O | 376.5 |
| C-N | C[C]=O + [NH]N1CCC(S)CC1=O | 318.5 |
| N-N | CC([NH])=O + O=C1CC(S)CC[N]1 | 344.3 |
| C-S | CC(=O)NN1CC[CH]CC1=O + [SH] | 311.4 |
| C-H | [CH2]C(=O)NN1CCC(S)CC1=O + [H] | 407.7 |
| N-H | CC(=O)[N]N1CCC(S)CC1=O + [H] | 404.2 |
| C-H | CC(=O)NN1[CH]CC(S)CC1=O + [H] | 383.9 |
| C-H | CC(=O)NN1C[CH]C(S)CC1=O + [H] | 408.0 |
| C-H | CC(=O)NN1CC[C](S)CC1=O + [H] | 390.8 |
| S-H | CC(=O)NN1CCC([S])CC1=O + [H] | 367.7 |
| C-H | CC(=O)NN1CCC(S)[CH]C1=O + [H] | 385.7 |

CC(=O)NN1CCC([N+](=O)[O-])CC1=O

| bond | radicals formed | bond dissociation enthalpy (kJ/mol) |
| --- | --- | --- |
| C-C | [CH3] + O=[C]NN1CCC([N+](=O)[O-])CC1=O | 376.9 |
| C-N | C[C]=O + [NH]N1CCC([N+](=O)[O-])CC1=O | 320.8 |
| N-N | CC([NH])=O + O=C1CC([N+](=O)[O-])CC[N]1 | 349.0 |
| C-H | [CH2]C(=O)NN1CCC([N+](=O)[O-])CC1=O + [H] | 411.3 |
| N-H | CC(=O)[N]N1CCC([N+](=O)[O-])CC1=O + [H] | 401.3 |
| C-H | CC(=O)NN1[CH]CC([N+](=O)[O-])CC1=O + [H] | 390.9 |
| C-H | CC(=O)NN1C[CH]C([N+](=O)[O-])CC1=O + [H] | 422.0 |
| C-H | CC(=O)NN1CC[C]([N+](=O)[O-])CC1=O + [H] | 396.2 |
| C-H | CC(=O)NN1CCC([N+](=O)[O-])[CH]C1=O + [H] | 403.0 |
| C-N | CC(=O)NN1CC[CH]CC1=O + O=[N+][O-] | 256.9 |

CC(=O)NN1CCCCC1=O

| bond | radicals formed | bond dissociation enthalpy (kJ/mol) |
| --- | --- | --- |
| C-C | [CH3] + O=[C]NN1CCCCC1=O | 374.4 |
| C-N | C[C]=O + [NH]N1CCCCC1=O | 316.8 |
| N-N | CC([NH])=O + O=C1CCCC[N]1 | 342.2 |
| C-H | [CH2]C(=O)NN1CCCCC1=O + [H] | 411.6 |
| N-H | CC(=O)[N]N1CCCCC1=O + [H] | 393.1 |
| C-H | CC(=O)NN1[CH]CCCC1=O + [H] | 390.8 |
| C-H | CC(=O)NN1C[CH]CCC1=O + [H] | 418.2 |
| C-H | CC(=O)NN1CC[CH]CC1=O + [H] | 416.7 |
| C-H | CC(=O)NN1CCC[CH]C1=O + [H] | 392.4 |

CC(=O)OC1CCN(C(C)(C)C)C(=O)C1

| bond | radicals formed | bond dissociation enthalpy (kJ/mol) |
| --- | --- | --- |
| C-C | [CH3] + CC(C)(C)N1CCC(O[C]=O)CC1=O | 394.6 |
| C-O | C[C]=O + CC(C)(C)N1CCC([O])CC1=O | 423.2 |
| C-O | CC([O])=O + CC(C)(C)N1CC[CH]CC1=O | 373.8 |
| C-N | CC(=O)OC1CC[N]C(=O)C1 + C[C](C)C | 361.9 |
| C-C | C[C](C)N1CCC(OC(C)=O)CC1=O + [CH3] | 344.0 |
| C-H | [CH2]C(=O)OC1CCN(C(C)(C)C)C(=O)C1 + [H] | 411.9 |
| C-H | CC(=O)O[C]1CCN(C(C)(C)C)C(=O)C1 + [H] | 415.0 |
| C-H | CC(=O)OC1[CH]CN(C(C)(C)C)C(=O)C1 + [H] | 420.7 |
| C-H | CC(=O)OC1C[CH]N(C(C)(C)C)C(=O)C1 + [H] | 381.0 |
| C-H | [CH2]C(C)(C)N1CCC(OC(C)=O)CC1=O + [H] | 424.4 |
| C-H | CC(=O)OC1[CH]C(=O)N(C(C)(C)C)CC1 + [H] | 398.3 |

CC(=O)OC1CCN(C(C)=O)C(=O)C1

| bond | radicals formed | bond dissociation enthalpy (kJ/mol) |
| --- | --- | --- |
| C-C | [CH3] + CC(=O)N1CCC(O[C]=O)CC1=O | 397.2 |
| C-O | C[C]=O + CC(=O)N1CCC([O])CC1=O | 425.9 |
| C-O | CC([O])=O + CC(=O)N1CC[CH]CC1=O | 369.5 |
| C-N | CC(=O)OC1CC[N]C(=O)C1 + C[C]=O | 400.3 |
| C-C | CC(=O)OC1CCN([C]=O)C(=O)C1 + [CH3] | 371.0 |
| C-H | [CH2]C(=O)OC1CCN(C(C)=O)C(=O)C1 + [H] | 412.2 |
| C-H | CC(=O)O[C]1CCN(C(C)=O)C(=O)C1 + [H] | 412.8 |
| C-H | CC(=O)OC1[CH]CN(C(C)=O)C(=O)C1 + [H] | 416.5 |
| C-H | CC(=O)OC1C[CH]N(C(C)=O)C(=O)C1 + [H] | 397.1 |
| C-H | [CH2]C(=O)N1CCC(OC(C)=O)CC1=O + [H] | 409.0 |
| C-H | CC(=O)OC1[CH]C(=O)N(C(C)=O)CC1 + [H] | 394.6 |

CC(=O)OC1CCN(C(N)=O)C(=O)C1

| bond | radicals formed | bond dissociation enthalpy (kJ/mol) |
| --- | --- | --- |
| C-C | [CH3] + NC(=O)N1CCC(O[C]=O)CC1=O | 397.1 |
| C-O | C[C]=O + NC(=O)N1CCC([O])CC1=O | 426.4 |
| C-O | CC([O])=O + NC(=O)N1CC[CH]CC1=O | 368.8 |
| C-N | CC(=O)OC1CC[N]C(=O)C1 + N[C]=O | 419.1 |
| C-N | CC(=O)OC1CCN([C]=O)C(=O)C1 + [NH2] | 433.0 |
| C-H | [CH2]C(=O)OC1CCN(C(N)=O)C(=O)C1 + [H] | 413.9 |
| C-H | CC(=O)O[C]1CCN(C(N)=O)C(=O)C1 + [H] | 412.8 |
| C-H | CC(=O)OC1[CH]CN(C(N)=O)C(=O)C1 + [H] | 417.9 |
| C-H | CC(=O)OC1C[CH]N(C(N)=O)C(=O)C1 + [H] | 396.7 |
| N-H | CC(=O)OC1CCN(C([NH])=O)C(=O)C1 + [H] | 478.4 |
| C-H | CC(=O)OC1[CH]C(=O)N(C(N)=O)CC1 + [H] | 395.7 |